# Conformers of C[C@]1(C(F)F)CCC[C@H](S(N)(=O)=O)OC1 (calculated, gas phase, atoms numbered as in the SMILES, hydrogens last, ±0.004 eV)

conformer: shape, ΔE (eV)
- 1: C1-C2-C3-F4 57°; C8-C9-S10-N11 -176°; C9-S10-N11-H27 -70°, 0.000
- 2: C1-C2-C3-F4 -59°; C8-C9-S10-N11 59°; C9-S10-N11-H27 -114°, 0.001
- 3: C1-C2-C3-F4 -59°; C8-C9-S10-N11 -70°; C9-S10-N11-H27 -113°, 0.011
- 4: C1-C2-C3-F4 176°; C8-C9-S10-N11 177°; C9-S10-N11-H27 -131°, 0.028
- 5: C1-C2-C3-F4 -176°; C8-C9-S10-N11 177°; C9-S10-N11-H27 102°, 0.033